Dissociation curves (computed, isolated molecules, molecules kept rigid in the shapes that they have in contact, zero with the same shapes far apart, from a machine-learned potential, ±0.1 kcal/mol):

CCO and c1cnc[nH]1, H···N:

distance (Å): energy (kcal/mol)
1.53: -3.0
1.73: -7.1
1.93: -8.0
2.13: -7.5
2.33: -6.6
2.63: -5.0
2.93: -3.8
3.43: -2.4
3.93: -1.5
4.93: -0.7
5.93: -0.4
7.93: -0.2

CO[C@@](C)(O)F and CC(=O)O, H···O:

1.43: -2.7
1.63: -8.5
1.83: -9.7
2.03: -9.1
2.23: -7.8
2.53: -5.9
2.83: -4.3
3.33: -2.6
3.83: -1.6
4.83: -0.7
5.83: -0.4
7.83: -0.1

C=C=CC=C and c1ccccc1, C···C:

3.01: -1.4
3.21: -2.8
3.41: -3.2
3.61: -3.0
3.81: -2.6
4.11: -2.0
4.41: -1.5
4.91: -0.9
5.41: -0.5
6.41: -0.2
7.41: -0.1
9.41: 0.0

C=O and OO, O···H:

1.48: -1.4
1.68: -6.2
1.88: -7.2
2.08: -6.7
2.28: -5.7
2.58: -4.2
2.88: -3.0
3.38: -1.8
3.88: -1.1
4.88: -0.5
5.88: -0.3
7.88: -0.1

C=C=CC#CC and O=c1cc[nH]c(=O)[nH]1, C···H:

1.86: -4.1
2.06: -7.9
2.26: -8.8
2.46: -8.3
2.66: -7.3
2.96: -5.6
3.26: -4.2
3.76: -2.6
4.26: -1.6
5.26: -0.7
6.26: -0.4
8.26: -0.1

CC(=S)[N+](=O)[O-] and S, N···S:

3.10: -2.0
3.30: -3.6
3.50: -4.0
3.70: -3.8
3.90: -3.4
4.20: -2.6
4.50: -2.0
5.00: -1.3
5.50: -0.8
6.50: -0.4
7.50: -0.2
9.50: -0.1